Enthalpies of isomers of C7H7ClN2, calculated (isolated molecules, 298.15 K, from a machine-learned potential, ±1.9 kJ/mol)

isomer: ΔH relative to the lowest isomer listed (kJ/mol)
Clc1ncc(C2CC2)cn1: 53.0
Clc1nccc(C2CC2)n1: 30.6
Clc1cnc(C2CC2)cn1: 54.8
Clc1ccnc(C2CC2)n1: 27.2
Cl[C@@H]1CN1c1ccncc1: 88.8
Cl[C@@H]1N[C@H]1c1ccncc1: 70.2
Clc1cnc(C2CC2)nc1: 42.6
C=C(C)c1ccnc(Cl)n1: 0.0
N/N=C/c1ccc(Cl)cc1: 46.6
Clc1ccc(C2CC2)nn1: 133.1
C=Cc1nccc(CCl)n1: 7.0
C=Cc1ccnc(CCl)n1: 6.9